Deprotonation enthalpies of NC(=O)C1CCN(Cc2ccccc2)CC1 (calculated, isolated molecules, 298.15 K, machine-learned potential, ±3 kJ/mol)

ion formed	atom	deprotonation enthalpy (kJ/mol)
[NH-]C(=O)C1CCN(Cc2ccccc2)CC1	N	1495.0
NC(=O)[C-]1CCN(Cc2ccccc2)CC1	C	1556.0